Calculated tautomeric equilibria (gas phase, 298.15 K, ±1.7 kJ/mol)

tautomer A	tautomer B	ΔH (A to B) (kJ/mol)	ΔG (A to B) (kJ/mol)
C=CCC(N=O)C(C)=O	C=CCC(=NO)C(C)=O	-84	-83
C=CCC(=NO)C(=C)O	C=CCC(=NO)C(C)=O	-38	-42
C=CCC(N=O)C(=C)O	C=CCC(=NO)C(C)=O	-130	-130
C=CCC(N=O)=C(C)O	C=CCC(=NO)C(C)=O	-72	-73